Calculated conformers of C1C[C@H]2CCNCN[C@]23CNC[C@H]3C1 (gas phase, atoms numbered as in the SMILES, hydrogens last, from a machine-learned potential, ±0.4 kJ/mol):

conformer	shape	relative energy (kJ/mol)
1	C4 on C3 equatorial; N8 on C9 axial; C10 on C9 equatorial; C12 on C13 equatorial	0.00
2	C4 on C3 equatorial; N8 on C9 axial; C10 on C9 equatorial; C12 on C13 equatorial	5.92
3	C4 on C3 equatorial; N8 on C9 axial; C10 on C9 equatorial; C12 on C13 equatorial	12.22
4	C4 on C3 equatorial; N8 on C9 axial; C10 on C9 equatorial; C12 on C13 equatorial	19.56
5	differs in other angles	21.69